Reaction thermochemistry, calculated (gas phase, 298.15 K, ±0.03 eV)

| reaction | reaction enthalpy (eV) |
| --- | --- |
| O=C(C=CO)Cc1ccc(F)cc1 + hydrogen bromide (Br) -> O=C(Cc1ccc(F)cc1)C(Br)CO | -0.062 |
| O=C(C=CO)Cc1ccc(F)cc1 + water (O) -> OC=CC(O)(O)Cc1ccc(F)cc1 | 0.114 |